**Conformers, computed (gas phase, atoms numbered as in the SMILES, hydrogens last, machine-learned potential, ±0.4 kJ/mol)**

**COC(=O)C[C@](N)(O)Cc1ccccc1**

conformer: shape, ΔE (kJ/mol)
1: C1-O2-C3-O4 1°; O2-C3-C5-C6 -167°; C3-C5-C6-N7 64°; C5-C6-N7-H21 177°; C5-C6-O8-H23 60°; hydrogen bond O8-H···O4 2.08 Å, 0.0
2: C1-O2-C3-O4 0°; O2-C3-C5-C6 -174°; C3-C5-C6-N7 65°; C5-C6-N7-H21 -177°; C5-C6-O8-H23 62°; hydrogen bond O8-H···O4 2.11 Å, 3.7
3: C1-O2-C3-O4 1°; O2-C3-C5-C6 128°; C3-C5-C6-N7 68°; C5-C6-N7-H21 -178°; C5-C6-O8-H23 179°; hydrogen bond N7-H···O4 2.16 Å, 6.5
4: C1-O2-C3-O4 1°; O2-C3-C5-C6 -159°; C3-C5-C6-N7 -64°; C5-C6-N7-H21 53°; C5-C6-O8-H23 86°; hydrogen bond N7-H···O4 2.17 Å, 7.7
5: C1-O2-C3-O4 -1°; O2-C3-C5-C6 -129°; C3-C5-C6-N7 57°; C5-C6-N7-H21 -172°; C5-C6-O8-H23 45°; hydrogen bond O8-H···O4 1.95 Å, 7.7

**COC(=O)C[C@](N)(O)S**

1: C1-O2-C3-O4 0°; O2-C3-C5-C6 154°; C3-C5-C6-N7 -179°; C5-C6-N7-H15 -63°; C5-C6-O8-H17 -49°; hydrogen bond O8-H···O4 1.94 Å, 0.0
2: C1-O2-C3-O4 -1°; O2-C3-C5-C6 -133°; C3-C5-C6-N7 61°; C5-C6-N7-H15 -175°; C5-C6-O8-H17 45°; hydrogen bond O8-H···O4 1.93 Å, 5.3
3: C1-O2-C3-O4 0°; O2-C3-C5-C6 -161°; C3-C5-C6-N7 -65°; C5-C6-N7-H15 171°; C5-C6-O8-H17 87°; hydrogen bond N7-H···O4 2.18 Å, 6.4
4: C1-O2-C3-O4 -2°; O2-C3-C5-C6 -123°; C3-C5-C6-N7 -62°; C5-C6-N7-H15 51°; C5-C6-O8-H17 -179°; hydrogen bond N7-H···O4 2.26 Å, 7.8

**CO[C@](N)(O)CC=O**

1: C1-O2-C3-N4 59°; O2-C3-N4-H12 -66°; O2-C3-O5-H14 -64°; O2-C3-C6-C7 66°; C3-C6-C7-O8 22°; hydrogen bond O5-H···O8 1.95 Å, 0.0
2: C1-O2-C3-N4 67°; O2-C3-N4-H12 48°; O2-C3-O5-H14 95°; O2-C3-C6-C7 -174°; C3-C6-C7-O8 15°; hydrogen bond N4-H···O8 2.16 Å, 0.2
3: C1-O2-C3-N4 174°; O2-C3-N4-H12 33°; O2-C3-O5-H14 78°; O2-C3-C6-C7 -180°; C3-C6-C7-O8 82°, 1.8
4: C1-O2-C3-N4 47°; O2-C3-N4-H12 53°; O2-C3-O5-H14 -42°; O2-C3-C6-C7 -68°; C3-C6-C7-O8 -13°; hydrogen bond N4-H···O8 2.19 Å, 4.9
5: C1-O2-C3-N4 -63°; O2-C3-N4-H12 -178°; O2-C3-O5-H14 31°; O2-C3-C6-C7 48°; C3-C6-C7-O8 -126°, 6.8

**CO[C@](N)(O)CS**

1: C1-O2-C3-N4 62°; O2-C3-N4-H11 -170°; O2-C3-O5-H13 -74°; O2-C3-C6-S7 67°; C3-C6-S7-H16 -61°, 0.0
2: C1-O2-C3-N4 68°; O2-C3-N4-H11 164°; O2-C3-O5-H13 93°; O2-C3-C6-S7 -174°; C3-C6-S7-H16 -64°, 1.2
3: C1-O2-C3-N4 65°; O2-C3-N4-H11 43°; O2-C3-O5-H13 -159°; O2-C3-C6-S7 169°; C3-C6-S7-H16 60°, 3.9
4: C1-O2-C3-N4 51°; O2-C3-N4-H11 -157°; O2-C3-O5-H13 -52°; O2-C3-C6-S7 -67°; C3-C6-S7-H16 60°, 5.5
5: C1-O2-C3-N4 65°; O2-C3-N4-H11 33°; O2-C3-O5-H13 -69°; O2-C3-C6-S7 62°; C3-C6-S7-H16 124°, 8.0

**CO[C@](N)(O)C[SiH3]**

1: C1-O2-C3-N4 65°; O2-C3-N4-H11 174°; O2-C3-O5-H13 85°; O2-C3-C6-Si7 -46°, 0.0
2: C1-O2-C3-N4 171°; O2-C3-N4-H11 161°; O2-C3-O5-H13 74°; O2-C3-C6-Si7 -47°, 1.4
3: C1-O2-C3-N4 66°; O2-C3-N4-H11 171°; O2-C3-O5-H13 84°; O2-C3-C6-Si7 170°, 1.7
4: C1-O2-C3-N4 66°; O2-C3-N4-H11 172°; O2-C3-O5-H13 84°; O2-C3-C6-Si7 60°, 2.0
5: C1-O2-C3-N4 49°; O2-C3-N4-H11 -79°; O2-C3-O5-H13 -54°; O2-C3-C6-Si7 -72°, 3.9

**CO[C@](N)(O)C[Si](C)(C)C**

1: C1-O2-C3-N4 64°; O2-C3-N4-H14 54°; O2-C3-O5-H16 85°; O2-C3-C6-Si7 51°; C3-C6-Si7-C8 -83°, 0.0
2: C1-O2-C3-N4 48°; O2-C3-N4-H14 163°; O2-C3-O5-H16 -55°; O2-C3-C6-Si7 -71°; C3-C6-Si7-C8 -79°, 1.9
3: C1-O2-C3-N4 66°; O2-C3-N4-H14 53°; O2-C3-O5-H16 82°; O2-C3-C6-Si7 166°; C3-C6-Si7-C8 162°, 2.6
4: C1-O2-C3-N4 176°; O2-C3-N4-H14 -50°; O2-C3-O5-H16 169°; O2-C3-C6-Si7 -168°; C3-C6-Si7-C8 -161°, 2.9
5: C1-O2-C3-N4 -176°; O2-C3-N4-H14 -165°; O2-C3-O5-H16 55°; O2-C3-C6-Si7 -65°; C3-C6-Si7-C8 41°, 4.2